Enthalpies of isomers, calculated (gas phase, 298.15 K):

C12H13N (±1 kJ/mol)

| isomer | enthalpy above the lowest of these (kJ/mol) |
| --- | --- |
| N#CC/C=C/CCc1ccccc1 | 0.0 |
| N#CC/C=C\CCc1ccccc1 | 2.2 |

C13H14O2 (±1 kJ/mol)

| isomer | enthalpy above the lowest of these (kJ/mol) |
| --- | --- |
| C=CO[C@@H](/C=C/C(C)=O)c1ccccc1 | 0.0 |
| C=CO[C@@H](/C=C\C(C)=O)c1ccccc1 | 4.0 |

C9H9F3O2S (±1 kJ/mol)

| isomer | enthalpy above the lowest of these (kJ/mol) |
| --- | --- |
| C[S@@](=O)[C@H](OC(F)(F)F)c1ccccc1 | 0.0 |
| C[S@@](=O)[C@@H](OC(F)(F)F)c1ccccc1 | 4.0 |

C13H24N4O5S (±4 kJ/mol)

| isomer | enthalpy above the lowest of these (kJ/mol) |
| --- | --- |
| COC(=O)[C@@H]1[C@H]2CNCC[C@@H]2N[C@H]1S(=O)(=O)N[C@@H]1CN[C@H](O)C1 | 0.0 |
| CC(C)[C@@H](COCN)Oc1snc([N+](=O)[O-])c1CCO[C@H](C)N | 330.1 |
| CCNS(=O)(=O)[C@@H](N(C)COC)C(C)(C)[C@]1([N+](=O)[O-])C[C@@H]1C#N | 433.8 |

C16H15BrN2O4S (±4 kJ/mol)

| isomer | enthalpy above the lowest of these (kJ/mol) |
| --- | --- |
| CCOc1c(C(=O)Nc2ccns2)cc(C(C)=O)c(Br)c1C(C)=O | 0.0 |
| COC(=O)c1ccc(C#C[C@@]2(Br)CCN(C#N)C2)c(S(C)(=O)=O)c1 | 203.2 |

C15H17N3OS2 (±1.3 kJ/mol)

| isomer | enthalpy above the lowest of these (kJ/mol) |
| --- | --- |
| N#C[C@@H]1SCS[C@@H]2[C@@H]1CCC[C@H]2NC(=O)c1ccncc1 | 0.0 |
| N#C[C@@H]1SCS[C@H]2[C@@H]1CCC[C@@H]2NC(=O)c1ccncc1 | 12.3 |
| N#C[C@@H]1SCS[C@@H]2[C@H]1CCC[C@@H]2NC(=O)c1ccncc1 | 21.2 |
| N#C[C@@H]1SCS[C@@H]2[C@@H]1CCC[C@@H]2NC(=O)c1ccncc1 | 27.9 |

C17H24N2O (±1.3 kJ/mol)

| isomer | enthalpy above the lowest of these (kJ/mol) |
| --- | --- |
| O=C(Cc1cc[nH]c1)[C@@]12CCN[C@@H]1C[C@H]1CCCC[C@H]12 | 0.0 |
| O=C(Cc1cc[nH]c1)[C@@]12CCN[C@@H]1C[C@@H]1CCCC[C@H]12 | 4.3 |
| O=C(Cc1cc[nH]c1)[C@@]12CCN[C@@H]1C[C@@H]1CCCC[C@@H]12 | 24.1 |
| O=C(Cc1cc[nH]c1)[C@@]12CCN[C@H]1C[C@@H]1CCCC[C@H]12 | 58.9 |

C11H12N2O2 (±3 kJ/mol)

| isomer | enthalpy above the lowest of these (kJ/mol) |
| --- | --- |
| Cc1ccc(N[C@@H](CC#N)C(=O)O)cc1 | 0.0 |
| N#CCNC(=O)OCCc1ccccc1 | 7.7 |
| N#CCOC(=O)NCCc1ccccc1 | 11.3 |
| CCN[C@@H](C(=O)O)c1ccc(C#N)cc1 | 15.5 |
| Cc1ccc([C@@H](NCC#N)C(=O)O)cc1 | 16.3 |
| N#CC[C@@H](NCc1ccccc1)C(=O)O | 19.1 |
| N#C[C@@H](N)C(=O)OCCc1ccccc1 | 48.5 |
| N#CCOC(=O)[C@@H](N)Cc1ccccc1 | 50.1 |
| N#Cc1ccc(COC(=N)CCO)cc1 | 89.9 |
| COc1ccc(CC(=N)OCC#N)cc1 | 133.3 |
| CC#CN[C@@H](C(=O)O)c1ccc(N)cc1 | 152.8 |
| C#CCN[C@@H](C(=O)O)c1ccc(N)cc1 | 164.1 |